# Calculated geometry (isolated molecules, Å, at the energy minimum)

22
C8H11NO2
H -1.3013 -1.5311 0.2716
C -0.7463 0.7067 -1.2770
H -0.8113 1.2924 -2.1934
C 1.6356 1.3281 -1.1526
C 0.7847 -1.0532 0.5286
C 0.3789 1.2746 -0.3967
H 1.4914 0.7843 1.3896
H 0.3657 -0.8870 -2.2043
H 1.7138 -1.1501 -0.0369
C -0.5425 0.6576 1.8381
H -1.1811 0.0971 3.4972
H -1.6819 0.8418 -0.7343
O -0.4430 -0.1383 2.9207
H 0.9005 -1.6249 1.4469
C -0.3745 -1.5818 -0.3091
O -1.4283 1.4622 1.7085
H 0.1264 2.2937 -0.1044
C -0.5314 -0.7692 -1.5905
C 0.5971 0.4297 0.8706
N 2.6254 1.3413 -1.7509
H -1.3707 -1.1412 -2.1779
H -0.2073 -2.6329 -0.5438
SMILES: N#C[C@H]1CCCC[C@@H]1C(=O)O

30
C11H16OSSi
H -1.8909 -1.0846 -3.1221
H -2.4715 0.0323 0.9968
C -0.5930 2.8097 -0.6246
C -2.3734 -1.0245 -2.1456
C 2.0603 -0.1664 0.1912
H -3.0466 -1.8783 -2.0529
C 0.7471 1.5500 1.2333
C 2.6766 0.6429 2.3694
H 2.2476 -0.8176 -0.6535
C 2.9141 -0.1957 1.2816
H 0.5744 0.4366 -1.9157
H 1.4433 2.2193 3.1455
H -0.7085 -3.4540 -0.8463
C -0.0171 0.5225 -0.9949
C 0.9406 0.6750 0.1587
C -0.0661 -2.5720 -0.8795
H 0.6381 -2.6429 -0.0507
C 1.6104 1.5256 2.3323
H 0.4985 -2.6126 -1.8126
H -2.9684 -0.1126 -2.1190
H 3.3364 0.6296 3.2250
C -1.9258 -0.9064 0.8999
O -0.9748 1.5824 -1.1712
H 0.3937 3.1166 -0.9810
H -1.1829 -0.9459 1.6981
S -0.5405 2.7490 1.1814
H -2.6270 -1.7288 1.0501
Si -1.1148 -1.0288 -0.7713
H 3.7640 -0.8631 1.2832
H -1.3438 3.5426 -0.9056
SMILES: C[Si](C)(C)[C@H]1OCSc2ccccc21

15
C5H7ClOS
H 0.0877 -2.6910 -1.1265
H -0.5005 -0.9840 0.7988
H 0.2447 -2.2146 -2.8362
Cl -2.3808 1.1884 0.7349
C 0.4829 1.7750 2.9975
H 0.9169 2.0166 3.9358
H 1.4405 -1.6272 -1.6502
H -0.3239 1.9238 -0.1049
C -0.1050 -0.1882 0.1682
C -0.5868 1.1742 0.6398
C 0.3989 -1.9002 -1.8075
O -0.0149 0.6621 -2.3113
H 0.9860 -0.2002 0.1765
S -0.6289 -0.4509 -1.5477
C -0.0168 1.5161 1.9328
SMILES: C#C[C@H](Cl)C[S@](C)=O

15
C5H6N2O2
H -0.6083 1.4794 -1.2963
C 2.9229 -0.7835 -2.0555
O -0.3088 0.0930 0.2104
N 3.9002 -1.0764 -2.6011
H -0.3463 0.5436 2.7833
H -1.2676 -0.1271 -1.6096
C -1.4074 0.3850 0.9465
H 1.7608 -0.6596 -0.2410
C -0.4260 0.4126 -1.1790
O -2.3950 0.8763 0.4708
H -2.0983 0.2675 2.9453
H -1.0072 -1.0529 2.4601
C 1.7376 -0.4451 -1.3048
N 0.7512 0.0733 -1.9120
C -1.2078 0.0136 2.3829
SMILES: CC(=O)OC/N=C/C#N

15
C5H6N2O2
C -1.3077 1.3869 -0.4593
C -0.5293 2.1588 0.4932
O 0.0572 -0.5964 0.7229
O 1.5807 -0.2627 -0.8995
C 0.6230 -0.8594 -0.4893
C -0.1209 -1.9454 -1.1940
N -1.9804 0.8884 -1.2588
N 0.3294 1.7516 1.3298
C 0.7206 0.3865 1.5071
H 0.5072 0.1287 2.5411
H -1.1207 -1.5827 -1.4271
H -0.2172 -2.8119 -0.5443
H 1.7923 0.3414 1.3263
H 0.4017 -2.2063 -2.1068
H -0.7361 3.2224 0.4587
SMILES: CC(=O)OC/N=C\C#N

38
C11H16BN5O4S
N -1.7478 -0.1693 1.7021
C -1.0755 2.3156 -0.2255
H -3.1498 -0.3290 0.0751
H -0.4665 1.7579 -2.6941
C -2.9865 -0.3349 1.1360
H -0.0857 2.7294 -0.4630
H 1.0993 1.0632 -1.6014
H -1.4546 0.2982 -2.8546
C 3.5581 0.1680 -1.1200
H 3.7047 0.2281 2.1371
N -1.8731 -0.2045 3.0655
C -1.8692 -1.6783 -1.6359
H -2.2239 1.8446 -2.5298
C -1.3509 1.2315 -2.3151
C 2.3693 0.1925 -0.1450
H 0.4430 -2.4711 0.3090
H 2.3731 -2.7097 1.6155
H -1.1719 2.2444 0.8564
H 4.5054 0.2721 -0.5919
C -0.4624 -0.0239 1.1460
H -3.6022 -0.4462 4.1987
C -0.5983 -1.4453 -0.9433
N -2.8733 -1.8546 -2.1813
C -3.1594 -0.3792 3.2206
C 1.0828 0.1740 -0.9708
H 3.4876 0.9795 -1.8464
H 2.3795 1.1635 0.3641
H 3.5886 -0.7745 -1.6687
N -1.3087 1.0233 -0.8670
O -0.4905 -2.4378 0.0221
N -3.8930 -0.4679 2.0629
B 2.5840 -0.8924 0.9848
H -1.8281 3.0140 -0.5842
C -0.3665 0.0184 -0.3850
S 0.8540 -1.3010 -2.0500
O 2.0982 -2.1749 0.8649
O 0.4955 0.0548 1.8679
O 3.4143 -0.6784 2.0442
SMILES: C[C@H](B(O)O)[C@H]1S[C@](O)(C#N)[C@]1(C(=O)n1cncn1)N(C)C